Calculated positions (Å) and forces (eV/Å, ±0.009), one bond to hydrogen stretched or pressed. Atoms in the order of the SMILES, hydrogens last

molecule,bond,relaxed length (Å),length (Å),"force on H, away from its neighbour (eV/Å)",energy above the relaxed shape (eV)
O=C1NC(=O)[C@@H](CCl)[C@@H]1CF,N3–H12,1.008,1.109,-3.359,0.189
C=C/C=C(/OC)C(=O)Br,C1–H10,1.080,1.188,-2.835,0.170

# O=C1NC(=O)[C@@H](CCl)[C@@H]1CF

18
positions, forces
O 0.944 -0.657 2.611 -0.015 -0.023 0.052
C 0.851 -0.308 1.465 0.081 0.021 0.010
N 1.877 0.218 0.699 2.953 0.388 1.134
C 1.514 0.568 -0.587 0.058 0.006 0.045
O 2.255 1.002 -1.429 0.029 0.024 -0.064
C 0.022 0.294 -0.734 0.009 0.008 -0.008
C -0.216 -0.540 -1.976 0.014 -0.039 0.001
Cl -1.959 -0.852 -2.193 -0.006 0.003 -0.003
C -0.391 -0.367 0.584 -0.007 -0.010 0.019
C -1.560 0.290 1.281 0.014 0.020 -0.019
F -1.268 1.635 1.468 -0.008 -0.008 -0.001
H 2.906 0.355 1.089 -3.116 -0.418 -1.183
H -0.469 1.261 -0.849 -0.001 0.004 0.000
H 0.270 -1.511 -1.902 -0.009 0.025 0.000
H 0.140 -0.025 -2.861 0.002 0.007 0.001
H -0.638 -1.421 0.438 0.001 0.000 0.001
H -2.460 0.224 0.674 -0.003 -0.005 0.000
H -1.722 -0.157 2.260 0.004 -0.005 0.017

# C=C/C=C(/OC)C(=O)Br

16
positions, forces
C -1.479 -0.681 -2.387 -0.780 0.583 -2.458
C -0.685 0.153 -1.700 0.000 0.080 -0.092
C -0.258 -0.162 -0.352 -0.034 -0.037 -0.033
C 0.549 0.561 0.460 0.029 0.014 0.025
O 0.905 0.204 1.712 -0.007 0.007 -0.022
C 0.382 -1.010 2.214 -0.007 -0.018 0.006
C 1.148 1.859 0.045 -0.010 0.024 -0.029
O 0.998 2.400 -1.002 0.006 -0.019 0.030
Br 2.274 2.699 1.395 -0.001 -0.002 -0.003
H -1.830 -0.423 -3.492 0.837 -0.619 2.637
H -1.824 -1.613 -1.959 -0.041 -0.010 -0.074
H -0.353 1.075 -2.147 0.006 -0.003 0.005
H -0.639 -1.096 0.040 -0.002 -0.009 0.008
H 0.777 -1.105 3.219 0.000 -0.003 0.004
H 0.708 -1.858 1.608 0.000 0.011 0.000
H -0.708 -0.982 2.247 0.003 0.001 -0.002